Bonds broken and formed, computed (isolated molecules, 298.15 K, bond dissociation enthalpies in kcal/mol, ±0.5 kcal/mol)

CC(C#N)=COC(F)(F)F + O → OC(F)(F)F + CC(C#N)=CO; broken C-O in CC(C#N)=COC(F)(F)F 74.6, O-H in O 118.6; formed C-O in OC(F)(F)F 114.6, O-H in CC(C#N)=CO 82.9; ΔH 193.2 - 197.5 = -4.3 kcal/mol

C=CCC#CCOC + OO → COO + C=CCC#CCO; broken O-C in C=CCC#CCOC 72.3, O-O in OO 50.1; formed O-O in COO 44.1, C-O in C=CCC#CCO 80.7; ΔH 122.4 - 124.8 = -2.4 kcal/mol

COC(=O)CC(C(=O)O)C(F)F + CCl → C + COC(=O)CC(C(=O)O)C(F)(F)Cl; broken H-C in COC(=O)CC(C(=O)O)C(F)F 102.8, C-Cl in CCl 83.6; formed H-C in C 104.7, C-Cl in COC(=O)CC(C(=O)O)C(F)(F)Cl 85.4; ΔH 186.4 - 190.1 = -3.7 kcal/mol

COC(C)n1ccnc1 + [H][H] → CO + CCn1ccnc1; broken O-C in COC(C)n1ccnc1 84.3, H-H in [H][H] 104.1; formed O-H in CO 104.7, C-H in CCn1ccnc1 93.0; ΔH 188.4 - 197.7 = -9.3 kcal/mol